A distorted molecule, calculated forces (meV/Å, ±9) and positions (Å). Atoms in the order of the SMILES, hydrogens last

CCCC(=O)/C=C(/O)C(C)(C)C:

Energy above the relaxed shape: 2364 meV

atom Fx Fy Fz x y z
C1 6260 -6254 -2776 -2.972 2.792 0.160
C2 -3052 -1705 -3622 -3.270 1.471 0.858
C3 2838 4262 1448 -2.740 0.184 0.139
C4 -5378 -6809 -5894 -1.151 0.212 0.269
O5 4413 5741 6547 -0.537 0.766 1.024
C6 2251 582 -508 -0.582 -0.872 -0.573
C7 0 -1580 -724 0.714 -1.232 -0.815
O8 -1559 1409 979 0.996 -2.258 -1.783
C9 -1015 -333 1654 1.989 -0.812 -0.123
C10 1800 -39 -2474 3.172 -1.588 -0.562
C11 -1928 1775 639 2.233 0.663 -0.372
C12 1356 1779 -1399 1.824 -1.152 1.420
H13 -1005 104 -1240 -3.243 2.775 -0.854
H14 -2629 5791 3575 -3.337 3.497 0.671
H15 -2402 219 637 -1.783 2.870 0.054
H16 1303 232 3255 -2.935 1.423 1.806
H17 1143 437 -29 -4.397 1.314 0.925
H18 -847 -1908 948 -3.033 -0.701 0.575
H19 -773 -114 -2012 -2.916 0.203 -0.881
H20 -1591 -910 -1100 -1.222 -1.287 -1.271
H21 863 284 434 0.137 -2.517 -2.187
H22 -62 66 445 4.069 -1.240 -0.057
H23 -427 -601 1082 3.415 -1.341 -1.647
H24 -296 222 -5 3.133 -2.674 -0.454
H25 15 56 -447 3.127 0.967 0.184
H26 1926 -1360 -1126 1.343 1.307 0.085
H27 188 -95 1090 2.297 0.872 -1.474
H28 -511 -240 -159 2.747 -0.811 1.928
H29 -789 510 563 0.986 -0.647 1.815
H30 -91 -1519 218 1.713 -2.188 1.523